**Enthalpies of homolysis (computed, isolated molecules, 298.15 K, machine-learned potential, ±1.8 kJ/mol)**

N#CC(O)CCCO

{"bond": "C-C", "radicals_formed": "[C]#N + O[CH]CCCO", "enthalpy_of_homolysis_kj_per_mol": 484}
{"bond": "O-H", "radicals_formed": "N#CC([O])CCCO + [H]", "enthalpy_of_homolysis_kj_per_mol": 458}
{"bond": "O-H", "radicals_formed": "N#CC(O)CCC[O] + [H]", "enthalpy_of_homolysis_kj_per_mol": 448}
{"bond": "C-H", "radicals_formed": "N#CC(O)C[CH]CO + [H]", "enthalpy_of_homolysis_kj_per_mol": 415}
{"bond": "C-H", "radicals_formed": "N#CC(O)[CH]CCO + [H]", "enthalpy_of_homolysis_kj_per_mol": 415}
{"bond": "C-O", "radicals_formed": "[CH2]CCC(O)C#N + [OH]", "enthalpy_of_homolysis_kj_per_mol": 405}
{"bond": "C-H", "radicals_formed": "N#CC(O)CC[CH]O + [H]", "enthalpy_of_homolysis_kj_per_mol": 399}
{"bond": "C-C", "radicals_formed": "[CH2]C(O)C#N + [CH2]CO", "enthalpy_of_homolysis_kj_per_mol": 395}
{"bond": "C-C", "radicals_formed": "[CH2]CC(O)C#N + [CH2]O", "enthalpy_of_homolysis_kj_per_mol": 372}
{"bond": "C-O", "radicals_formed": "N#C[CH]CCCO + [OH]", "enthalpy_of_homolysis_kj_per_mol": 363}
{"bond": "C-H", "radicals_formed": "N#C[C](O)CCCO + [H]", "enthalpy_of_homolysis_kj_per_mol": 357}
{"bond": "C-C", "radicals_formed": "N#C[CH]O + [CH2]CCO", "enthalpy_of_homolysis_kj_per_mol": 341}

N#CC(O)CF

{"bond": "C-F", "radicals_formed": "[CH2]C(O)C#N + [F]", "enthalpy_of_homolysis_kj_per_mol": 471}
{"bond": "C-C", "radicals_formed": "[C]#N + O[CH]CF", "enthalpy_of_homolysis_kj_per_mol": 465}
{"bond": "O-H", "radicals_formed": "N#CC([O])CF + [H]", "enthalpy_of_homolysis_kj_per_mol": 459}
{"bond": "C-H", "radicals_formed": "N#CC(O)[CH]F + [H]", "enthalpy_of_homolysis_kj_per_mol": 426}
{"bond": "C-H", "radicals_formed": "N#C[C](O)CF + [H]", "enthalpy_of_homolysis_kj_per_mol": 364}
{"bond": "C-O", "radicals_formed": "N#C[CH]CF + [OH]", "enthalpy_of_homolysis_kj_per_mol": 359}
{"bond": "C-C", "radicals_formed": "N#C[CH]O + [CH2]F", "enthalpy_of_homolysis_kj_per_mol": 329}